Calculated positions (Å), relaxed molecules. Atoms in the order of the SMILES, hydrogens last

atom x y z
N1 -1.947 -1.753 0.571
C2 -0.803 -1.665 0.425
C3 0.657 -1.506 0.260
O4 0.985 -0.427 -0.569
Si5 0.613 1.146 -0.195
N6 -0.981 1.645 -0.473
H7 1.090 -1.394 1.257
H8 1.052 -2.417 -0.183
H9 1.505 1.919 -1.062
H10 0.875 1.294 1.249
H11 -1.317 1.807 -1.408
H12 -1.730 1.350 0.130

Bonds of each atom but hydrogen, with their lengths:
N1: C2 1.157
C2: N1 1.157, C3 1.478
C3: C2 1.478, O4 1.400, H7 1.093, H8 1.087
O4: C3 1.400, Si5 1.659
Si5: O4 1.659, N6 1.693, H9 1.465, H10 1.475
N6: Si5 1.693, H11 1.007, H12 1.006

Triple bond: N1#C2

SMILES: N#CCO[SiH2]N

atom x y z
C1 -2.729 -1.149 -0.314
O2 -1.449 -1.016 0.311
C3 -0.847 0.206 0.201
C4 0.542 0.149 0.834
N5 1.563 -0.306 -0.092
C6 2.868 -0.123 0.521
C7 1.390 -1.699 -0.477
O8 -0.919 0.656 -1.078
C9 -0.237 1.878 -1.360
N10 -1.712 1.187 1.118
O11 -2.545 1.892 0.575
O12 -1.514 1.119 2.319
H13 -3.442 -0.439 0.106
H14 -3.046 -2.162 -0.094
H15 -2.654 -1.000 -1.387
H16 0.462 -0.482 1.728
H17 0.811 1.151 1.168
H18 3.018 0.926 0.773
H19 2.987 -0.720 1.437
H20 3.642 -0.422 -0.184
H21 1.399 -2.370 0.395
H22 0.451 -1.832 -1.003
H23 2.206 -1.981 -1.140
H24 0.838 1.732 -1.271
H25 -0.497 2.127 -2.383
H26 -0.582 2.675 -0.703

Bonds of each atom but hydrogen, with their lengths:
C1: O2 1.431, H13 1.090, H14 1.084, H15 1.086
O2: C1 1.431, C3 1.367
C3: O2 1.367, C4 1.528, O8 1.358, N10 1.597
C4: C3 1.528, N5 1.452, H16 1.097, H17 1.090
N5: C4 1.452, C6 1.453, C7 1.456
C6: N5 1.453, H18 1.089, H19 1.100, H20 1.089
C7: N5 1.456, H21 1.100, H22 1.084, H23 1.089
O8: C3 1.358, C9 1.428
C9: O8 1.428, H24 1.089, H25 1.084, H26 1.089
N10: C3 1.597, O11 1.219, O12 1.219
O11: N10 1.219
O12: N10 1.219

Double bond: N10=O11

SMILES: COC(CN(C)C)(OC)[N+](=O)[O-]

atom x y z
C1 -1.495 -1.102 2.876
C2 -0.443 -1.148 1.800
O3 0.679 -1.546 2.010
C4 -0.882 -0.683 0.421
C5 0.251 -0.572 -0.544
C6 0.463 0.524 -1.254
O7 1.514 0.561 -2.162
C8 1.788 1.771 -2.680
F9 2.807 1.640 -3.504
F10 2.106 2.665 -1.742
F11 0.754 2.277 -3.359
H12 -2.395 -1.624 2.552
H13 -1.111 -1.551 3.787
H14 -1.775 -0.066 3.068
H15 -1.620 -1.412 0.070
H16 -1.419 0.263 0.517
H17 0.924 -1.412 -0.647
H18 -0.145 1.417 -1.206

Bonds of each atom but hydrogen, with their lengths:
C1: C2 1.506, H12 1.090, H13 1.086, H14 1.090
C2: C1 1.506, O3 1.209, C4 1.520
O3: C2 1.209
C4: C2 1.520, C5 1.492, H15 1.095, H16 1.092
C5: C4 1.492, C6 1.323, H17 1.081
C6: C5 1.323, O7 1.389, H18 1.081
O7: C6 1.389, C8 1.344
C8: O7 1.344, F9 1.317, F10 1.334, F11 1.337
F9: C8 1.317
F10: C8 1.334
F11: C8 1.337

Double bonds: C2=O3, C5=C6

SMILES: CC(=O)C/C=C/OC(F)(F)F

atom x y z
C1 5.070 1.074 0.628
C2 4.162 1.168 -0.158
C3 3.039 1.284 -1.086
C4 1.741 1.610 -0.358
C5 0.562 1.716 -1.295
O6 0.686 1.649 -2.499
C7 -0.801 1.865 -0.645
C8 -1.276 0.520 -0.149
C9 -1.547 -0.503 -1.059
C10 -1.960 -1.752 -0.616
C11 -2.113 -2.019 0.746
C12 -2.589 -3.363 1.216
C13 -1.835 -0.997 1.649
C14 -1.419 0.256 1.210
H15 5.879 0.987 1.309
H16 3.247 2.055 -1.826
H17 2.921 0.352 -1.639
H18 1.829 2.556 0.182
H19 1.514 0.854 0.397
H20 -0.738 2.562 0.191
H21 -1.483 2.264 -1.393
H22 -1.425 -0.317 -2.119
H23 -2.163 -2.532 -1.337
H24 -2.276 -3.555 2.240
H25 -2.200 -4.160 0.584
H26 -3.678 -3.422 1.186
H27 -1.939 -1.182 2.711
H28 -1.208 1.035 1.931

Bonds of each atom but hydrogen, with their lengths:
C1: C2 1.205, H15 1.061
C2: C1 1.205, C3 1.461
C3: C2 1.461, C4 1.524, H16 1.089, H17 1.090
C4: C3 1.524, C5 1.510, H18 1.093, H19 1.092
C5: C4 1.510, O6 1.212, C7 1.517
O6: C5 1.212
C7: C5 1.517, C8 1.510, H20 1.090, H21 1.088
C8: C7 1.510, C9 1.396, C14 1.392
C9: C8 1.396, C10 1.388, H22 1.083
C10: C9 1.388, C11 1.396, H23 1.081
C11: C10 1.396, C12 1.501, C13 1.392
C12: C11 1.501, H24 1.088, H25 1.089, H26 1.091
C13: C11 1.392, C14 1.391, H27 1.083
C14: C8 1.392, C13 1.391, H28 1.082

Double bond: C5=O6
Triple bond: C1#C2
Aromatic bonds: C8:C9, C8:C14, C9:C10, C10:C11, C11:C13, C13:C14

SMILES: C#CCCC(=O)Cc1ccc(C)cc1

atom x y z
C1 2.783 1.267 -2.431
C2 1.545 0.940 -1.645
C3 1.315 1.510 -0.396
C4 0.154 1.234 0.319
C5 -0.811 0.381 -0.211
C6 -2.074 0.056 0.555
C7 -1.873 -1.237 1.296
O8 -2.224 -2.319 0.883
C9 -1.138 -1.139 2.645
N10 -0.837 -2.342 3.161
O11 -0.888 -0.063 3.154
C12 -0.579 -0.206 -1.454
C13 0.582 0.072 -2.161
H14 2.568 2.011 -3.199
H15 3.176 0.384 -2.932
H16 3.562 1.671 -1.787
H17 2.054 2.178 0.028
H18 -0.003 1.670 1.296
H19 -2.292 0.848 1.268
H20 -2.911 -0.080 -0.127
H21 -0.396 -2.400 4.059
H22 -1.145 -3.167 2.677
H23 -1.315 -0.885 -1.869
H24 0.745 -0.390 -3.126

Bonds of each atom but hydrogen, with their lengths:
C1: C2 1.502, H14 1.091, H15 1.089, H16 1.088
C2: C1 1.502, C3 1.392, C13 1.395
C3: C2 1.392, C4 1.391, H17 1.083
C4: C3 1.391, C5 1.393, H18 1.081
C5: C4 1.393, C6 1.512, C12 1.394
C6: C5 1.512, C7 1.504, H19 1.088, H20 1.088
C7: C6 1.504, O8 1.210, C9 1.539
O8: C7 1.210
C9: C7 1.539, N10 1.343, O11 1.216
N10: C9 1.343, H21 1.002, H22 1.005
O11: C9 1.216
C12: C5 1.394, C13 1.387, H23 1.084
C13: C2 1.395, C12 1.387, H24 1.082

Double bonds: C7=O8, C9=O11
Aromatic bonds: C2:C3, C2:C13, C3:C4, C4:C5, C5:C12, C12:C13

SMILES: Cc1ccc(CC(=O)C(N)=O)cc1

atom x y z
C1 0.085 -0.706 -3.344
C2 0.580 -0.955 -1.922
C3 2.090 -0.693 -1.886
C4 0.315 -2.423 -1.569
C5 -0.116 -0.055 -0.906
C6 -1.090 0.873 -1.263
C7 -1.697 1.672 -0.295
C8 -1.341 1.561 1.039
C9 -0.366 0.639 1.428
C10 0.051 0.483 2.843
C11 0.110 1.680 3.760
C12 -0.951 0.642 3.960
C13 0.227 -0.152 0.448
H14 -0.982 -0.906 -3.438
H15 0.611 -1.370 -4.031
H16 0.275 0.320 -3.660
H17 2.509 -0.904 -0.903
H18 2.307 0.348 -2.129
H19 2.596 -1.329 -2.614
H20 -0.754 -2.635 -1.585
H21 0.806 -3.076 -2.293
H22 0.693 -2.670 -0.579
H23 -1.391 0.986 -2.293
H24 -2.454 2.386 -0.591
H25 -1.825 2.190 1.775
H26 0.814 -0.267 3.000
H27 0.920 1.725 4.472
H28 -0.183 2.629 3.339
H29 -0.863 -0.020 4.808
H30 -1.962 0.889 3.674
H31 0.982 -0.866 0.756

Bonds of each atom but hydrogen, with their lengths:
C1: C2 1.526, H14 1.090, H15 1.091, H16 1.090
C2: C1 1.526, C3 1.533, C4 1.533, C5 1.525
C3: C2 1.533, H17 1.089, H18 1.091, H19 1.091
C4: C2 1.533, H20 1.090, H21 1.092, H22 1.088
C5: C2 1.525, C6 1.392, C13 1.400
C6: C5 1.392, C7 1.394, H23 1.079
C7: C6 1.394, C8 1.385, H24 1.082
C8: C7 1.385, C9 1.397, H25 1.082
C9: C8 1.397, C10 1.483, C13 1.392
C10: C9 1.483, C11 1.509, C12 1.509, H26 1.081
C11: C10 1.509, C12 1.498, H27 1.079, H28 1.079
C12: C10 1.509, C11 1.498, H29 1.079, H30 1.079
C13: C5 1.400, C9 1.392, H31 1.084

Aromatic bonds: C5:C6, C5:C13, C6:C7, C7:C8, C8:C9, C9:C13

SMILES: CC(C)(C)c1cccc(C2CC2)c1